## Conformers, computed (gas phase, atoms numbered as in the SMILES, hydrogens last, from a machine-learned potential, ±0.4 kJ/mol)

### O=C(O)CNc1cccc(C(F)(F)F)c1

conformer	shape	energy above the lowest (kJ/mol)
1	O1-C2-O3-H16 1°; O1-C2-C4-N5 9°; C2-C4-N5-C6 -164°; C4-N5-C6-C7 164°; C9-C10-C11-F12 92°	0.0
2	O1-C2-O3-H16 -1°; O1-C2-C4-N5 -10°; C2-C4-N5-C6 164°; C4-N5-C6-C7 17°; C9-C10-C11-F12 -29°	1.2
3	O1-C2-O3-H16 1°; O1-C2-C4-N5 22°; C2-C4-N5-C6 64°; C4-N5-C6-C7 -162°; C9-C10-C11-F12 145°	4.3
4	O1-C2-O3-H16 1°; O1-C2-C4-N5 19°; C2-C4-N5-C6 65°; C4-N5-C6-C7 19°; C9-C10-C11-F12 40°	5.4
5	O1-C2-O3-H16 1°; O1-C2-C4-N5 -146°; C2-C4-N5-C6 59°; C4-N5-C6-C7 18°; C9-C10-C11-F12 154°	6.9

### CC(=O)N[C@@]12NCS[C@@H]1CC[C@H](O)[C@@H]2C#N

conformer	shape	energy above the lowest (kJ/mol)
1	C1-C2-N4-C5 177°; C2-N4-C5-N6 -174°; C11-C12-O13-H30 75°; N4 on C5 equatorial; N6 on C5 axial; S8 on C9 equatorial; O13 on C12 axial; C15 on C14 equatorial	0.0
2	C1-C2-N4-C5 179°; C2-N4-C5-N6 -53°; C11-C12-O13-H30 -60°; N4 on C5 axial; N6 on C5 equatorial; S8 on C9 axial; O13 on C12 equatorial; C15 on C14 axial; hydrogen bond N6-H···O3 2.12 Å	0.1
3	C1-C2-N4-C5 -177°; C2-N4-C5-N6 -169°; C11-C12-O13-H30 -51°	0.9
4	C1-C2-N4-C5 -167°; C2-N4-C5-N6 38°; C11-C12-O13-H30 -176°; N4 on C5 equatorial; N6 on C5 axial; S8 on C9 equatorial; O13 on C12 axial; C15 on C14 equatorial; hydrogen bond N6-H···O3 2.18 Å	3.9
5	C1-C2-N4-C5 178°; C2-N4-C5-N6 -164°; C11-C12-O13-H30 59°	4.6

### CC(=O)N[C@@]12NCS[C@@H]1CC[C@H](O)[C@H]2C#N

conformer	shape	energy above the lowest (kJ/mol)
1	C1-C2-N4-C5 -177°; C2-N4-C5-N6 53°; C11-C12-O13-H30 -79°; N4 on C5 equatorial; N6 on C5 axial; S8 on C9 equatorial; O13 on C12 axial; C15 on C14 axial; hydrogen bond N6-H···O3 2.14 Å; hydrogen bond O13-H···N6 1.99 Å	0.0
2	C1-C2-N4-C5 170°; C2-N4-C5-N6 -52°; C11-C12-O13-H30 175°; N4 on C5 axial; N6 on C5 equatorial; S8 on C9 axial; O13 on C12 equatorial; C15 on C14 equatorial; hydrogen bond N6-H···O3 2.16 Å	12.0
3	C1-C2-N4-C5 -170°; C2-N4-C5-N6 68°; C11-C12-O13-H30 170°; N4 on C5 equatorial; N6 on C5 axial; S8 on C9 equatorial; O13 on C12 axial; C15 on C14 axial; hydrogen bond N6-H···O13 2.12 Å	15.3
4	C1-C2-N4-C5 170°; C2-N4-C5-N6 -52°; C11-C12-O13-H30 -48°; N4 on C5 axial; N6 on C5 equatorial; S8 on C9 axial; O13 on C12 equatorial; C15 on C14 equatorial; hydrogen bond N6-H···O3 2.16 Å	18.9

### CC(=O)N[C@@]12NCS[C@H]1CC[C@@H](O)[C@@H]2C#N

conformer	shape	energy above the lowest (kJ/mol)
1	C1-C2-N4-C5 -170°; C2-N4-C5-N6 87°; C11-C12-O13-H30 159°; N4 on C5 axial; N6 on C5 equatorial; S8 on C9 equatorial; O13 on C12 axial; C15 on C14 axial; hydrogen bond O13-H···O3 2.06 Å	0.0
2	C1-C2-N4-C5 -176°; C2-N4-C5-N6 60°; C11-C12-O13-H30 -177°; N4 on C5 axial; N6 on C5 equatorial; S8 on C9 equatorial; O13 on C12 axial; C15 on C14 axial	5.9
3	C1-C2-N4-C5 35°; C2-N4-C5-N6 45°; C11-C12-O13-H30 72°; N4 on C5 axial; N6 on C5 equatorial; S8 on C9 equatorial; O13 on C12 axial; C15 on C14 axial	10.0
4	C1-C2-N4-C5 -174°; C2-N4-C5-N6 71°; C11-C12-O13-H30 -72°; N4 on C5 axial; N6 on C5 equatorial; S8 on C9 equatorial; O13 on C12 axial; C15 on C14 axial	13.7
5	C1-C2-N4-C5 -170°; C2-N4-C5-N6 55°; C11-C12-O13-H30 -173°	21.2

### C[Si](C)(C)c1cc(S(C)(=O)=O)[nH]n1

conformer	shape	energy above the lowest (kJ/mol)
1	C1-Si2-C5-C6 -139°; C6-C7-S8-C9 -79°	0.0
2	C1-Si2-C5-C6 37°; C6-C7-S8-C9 -77°	0.5

### CN(CF)C(=O)CCCO

conformer	shape	energy above the lowest (kJ/mol)
1	C1-N2-C3-F4 73°; C1-N2-C5-O6 4°; N2-C5-C7-C8 90°; C5-C7-C8-C9 48°; C7-C8-C9-O10 51°; hydrogen bond O10-H···O6 2.10 Å	0.0
2	C1-N2-C3-F4 82°; C1-N2-C5-O6 8°; N2-C5-C7-C8 -89°; C5-C7-C8-C9 -48°; C7-C8-C9-O10 -51°; hydrogen bond O10-H···O6 2.07 Å	0.9
3	C1-N2-C3-F4 -78°; C1-N2-C5-O6 -7°; N2-C5-C7-C8 174°; C5-C7-C8-C9 68°; C7-C8-C9-O10 -91°; hydrogen bond O10-H···O6 1.85 Å	3.9
4	C1-N2-C3-F4 -77°; C1-N2-C5-O6 -8°; N2-C5-C7-C8 172°; C5-C7-C8-C9 -73°; C7-C8-C9-O10 -60°	4.9
5	C1-N2-C3-F4 78°; C1-N2-C5-O6 7°; N2-C5-C7-C8 -178°; C5-C7-C8-C9 176°; C7-C8-C9-O10 -61°	7.6